Calculated forces (±9 meV/Å), one bond to hydrogen stretched or pressed. Atoms in the order of the SMILES, hydrogens last

molecule                     bond     relaxed length (Å)  length (Å)  force on H, away from its neighbour (meV/Å)  energy above the relaxed shape (meV)
O=NO[C@H]1C[C@@H](O)CO1      C6–H13   1.086               0.956       6508                                         374
CC(=O)CCC([SiH3])=C=O        C5–H16   1.089               1.003       3670                                         146
C#CCOC(=O)OCCF               C8–H14   1.089               1.199       -2672                                        162
CC(=O)/C=N/Cc1ccc(C#N)cc1    C13–H23  1.080               1.298       -4236                                        564
C[S@](=O)[C@](N)(C#N)CC(F)F  C8–H18   1.090               1.199       -2662                                        160
COS(=O)(=O)OC[S@](C)=O       C9–H18   1.086               1.194       -2696                                        161